**Conformers, calculated (isolated molecules, atoms numbered as in the SMILES, hydrogens last, machine-learned potential, ±0.004 eV)**

CO[C@H](C=O)/C=C\OC(F)(F)F:

conformer: shape | ΔE (eV)
1: C1-O2-C3-C4 -166°; O2-C3-C4-O5 -149°; O2-C3-C6-C7 -105°; C6-C7-O8-C9 -178°; C7-O8-C9-F10 -180° | 0.000
2: C1-O2-C3-C4 -72°; O2-C3-C4-O5 -2°; O2-C3-C6-C7 -150°; C6-C7-O8-C9 166°; C7-O8-C9-F10 -180° | 0.024
3: C1-O2-C3-C4 -167°; O2-C3-C4-O5 -4°; O2-C3-C6-C7 -132°; C6-C7-O8-C9 172°; C7-O8-C9-F10 -59° | 0.077
4: C1-O2-C3-C4 -168°; O2-C3-C4-O5 159°; O2-C3-C6-C7 19°; C6-C7-O8-C9 -163°; C7-O8-C9-F10 179° | 0.097
5: C1-O2-C3-C4 -72°; O2-C3-C4-O5 0°; O2-C3-C6-C7 116°; C6-C7-O8-C9 -167°; C7-O8-C9-F10 -61° | 0.138

CNc1cscc1NC(=O)c1[nH]cnc1NC(C)=O:

1: C1-N2-C3-C4 13°; C6-C7-N8-C9 14°; C7-N8-C9-O10 3°; N8-C9-C11-N12 -161°; N14-C15-N16-C17 135°; hydrogen bond N2-H···O19 2.08 Å; hydrogen bond N8-H···O19 1.76 Å | 0.000
2: C1-N2-C3-C4 -1°; C6-C7-N8-C9 5°; C7-N8-C9-O10 -1°; N8-C9-C11-N12 171°; N14-C15-N16-C17 109°; hydrogen bond N2-H···O19 2.22 Å | 0.086
3: C1-N2-C3-C4 95°; C6-C7-N8-C9 -4°; C7-N8-C9-O10 -6°; N8-C9-C11-N12 172°; N14-C15-N16-C17 -129°; hydrogen bond N8-H···O19 1.87 Å | 0.091
4: C1-N2-C3-C4 -5°; C6-C7-N8-C9 46°; C7-N8-C9-O10 -164°; N8-C9-C11-N12 -154°; N14-C15-N16-C17 -136°; hydrogen bond N2-H···O19 2.24 Å | 0.147
5: C1-N2-C3-C4 -89°; C6-C7-N8-C9 9°; C7-N8-C9-O10 3°; N8-C9-C11-N12 8°; N14-C15-N16-C17 -7°; hydrogen bond N16-H···O10 2.10 Å | 0.362

O=C(N[C@H]1C[C@H](C(=O)O)c2ncccc21)[C@@H]1CCCOC1:

1: O1-C2-N3-C4 1°; C2-N3-C4-C5 172°; C5-C6-C7-O8 27°; C6-C7-O9-H27 12°; O1-C2-C16-C17 61°; C2 on C16 equatorial; hydrogen bond O9-H···N11 1.84 Å | 0.000
2: O1-C2-N3-C4 0°; C2-N3-C4-C5 -58°; C5-C6-C7-O8 21°; C6-C7-O9-H27 12°; O1-C2-C16-C17 52°; C2 on C16 equatorial; hydrogen bond O9-H···N11 1.87 Å | 0.029
3: O1-C2-N3-C4 2°; C2-N3-C4-C5 162°; C5-C6-C7-O8 17°; C6-C7-O9-H27 10°; O1-C2-C16-C17 177°; C2 on C16 equatorial; hydrogen bond O9-H···N11 1.96 Å | 0.091
4: O1-C2-N3-C4 0°; C2-N3-C4-C5 160°; C5-C6-C7-O8 -25°; C6-C7-O9-H27 177°; O1-C2-C16-C17 49°; C2 on C16 equatorial | 0.100
5: O1-C2-N3-C4 -1°; C2-N3-C4-C5 79°; C5-C6-C7-O8 -41°; C6-C7-O9-H27 177°; O1-C2-C16-C17 60°; C2 on C16 equatorial | 0.134

O=C(N[C@H]1C[C@@H](C(=O)O)c2ncccc21)[C@@H]1CCCOC1:

1: O1-C2-N3-C4 0°; C2-N3-C4-C5 163°; C5-C6-C7-O8 -24°; C6-C7-O9-H27 -13°; O1-C2-C16-C17 59°; C2 on C16 equatorial; hydrogen bond O9-H···N11 1.85 Å | 0.000
2: O1-C2-N3-C4 2°; C2-N3-C4-C5 162°; C5-C6-C7-O8 -25°; C6-C7-O9-H27 -13°; O1-C2-C16-C17 52°; C2 on C16 equatorial; hydrogen bond O9-H···N11 1.85 Å | 0.001
3: O1-C2-N3-C4 -3°; C2-N3-C4-C5 -66°; C5-C6-C7-O8 -29°; C6-C7-O9-H27 -11°; O1-C2-C16-C17 50°; C2 on C16 equatorial; hydrogen bond O9-H···N11 1.84 Å | 0.102
4: O1-C2-N3-C4 -1°; C2-N3-C4-C5 157°; C5-C6-C7-O8 35°; C6-C7-O9-H27 -176°; O1-C2-C16-C17 44°; C2 on C16 equatorial | 0.108
5: O1-C2-N3-C4 2°; C2-N3-C4-C5 -63°; C5-C6-C7-O8 -120°; C6-C7-O9-H27 -2°; O1-C2-C16-C17 52°; C2 on C16 equatorial; hydrogen bond O9-H···O1 1.79 Å | 0.149

COC[C@](C)(O)OC:

1: C1-O2-C3-C4 94°; O2-C3-C4-C5 166°; C3-C4-O6-H17 -40°; C3-C4-O7-C8 178°; hydrogen bond O6-H···O2 2.14 Å | 0.000
2: C1-O2-C3-C4 -178°; O2-C3-C4-C5 166°; C3-C4-O6-H17 -43°; C3-C4-O7-C8 177°; hydrogen bond O6-H···O2 2.10 Å | 0.021
3: C1-O2-C3-C4 178°; O2-C3-C4-C5 -65°; C3-C4-O6-H17 174°; C3-C4-O7-C8 49° | 0.063
4: C1-O2-C3-C4 176°; O2-C3-C4-C5 69°; C3-C4-O6-H17 39°; C3-C4-O7-C8 178°; hydrogen bond O6-H···O2 2.14 Å | 0.077
5: C1-O2-C3-C4 -178°; O2-C3-C4-C5 -54°; C3-C4-O6-H17 -64°; C3-C4-O7-C8 -173° | 0.097

O=C(C[C@]1(CCC[C@H]2CCCNC2)CSCO1)c1cccnc1:

1: O1-C2-C3-C4 -3°; C2-C3-C4-C5 -178°; C3-C4-C5-C6 65°; C4-C5-C6-C7 171°; C5-C6-C7-C8 -58°; C7 on C8 axial | 0.000
2: O1-C2-C3-C4 -99°; C2-C3-C4-C5 55°; C3-C4-C5-C6 -75°; C4-C5-C6-C7 -152°; C5-C6-C7-C8 71°; C7 on C8 axial | 0.063
3: O1-C2-C3-C4 -82°; C2-C3-C4-C5 -169°; C3-C4-C5-C6 65°; C4-C5-C6-C7 -107°; C5-C6-C7-C8 174°; C7 on C8 axial | 0.121
4: O1-C2-C3-C4 12°; C2-C3-C4-C5 60°; C3-C4-C5-C6 43°; C4-C5-C6-C7 64°; C5-C6-C7-C8 178° | 0.168
5: O1-C2-C3-C4 2°; C2-C3-C4-C5 -57°; C3-C4-C5-C6 -34°; C4-C5-C6-C7 -63°; C5-C6-C7-C8 177° | 0.216